Bond lengths and angles (calculated, gas phase, atoms numbered as in the SMILES, hydrogens last)

**NCCN[C@@H]1[C@H](O)[C@H]2CCSC[C@@H]2C[C@H]1S**

bond     length (Å)
N1-C2    1.457
C2-C3    1.522
C3-N4    1.457
N4-C5    1.456
C5-C6    1.531
C6-O7    1.428
C6-C8    1.523
C8-C9    1.528
C9-C10   1.520
C10-S11  1.805
S11-C12  1.803
C12-C13  1.524
C13-C14  1.525
C14-C15  1.523
C15-S16  1.828
C15-C5   1.533
C13-C8   1.534

angle       value (degrees)
N1-C2-C3    115.0
C2-C3-N4    109.8
C3-N4-C5    114.0
N4-C5-C6    109.3
N4-C5-C15   109.7
C6-C5-C15   110.8
C5-C6-O7    109.7
C5-C6-C8    112.9
O7-C6-C8    107.8
C6-C8-C9    110.4
C6-C8-C13   109.8
C9-C8-C13   112.1
C8-C9-C10   112.8
C9-C10-S11  112.6

**NCCN[C@@H]1CSCC[C@@]1(N)C(F)(F)F**

bond     length (Å)
N1-C2    1.462
C2-C3    1.517
C3-N4    1.457
N4-C5    1.461
C5-C6    1.528
C6-S7    1.798
S7-C8    1.800
C8-C9    1.517
C9-C10   1.539
C10-N11  1.450
C10-C12  1.542
C12-F13  1.339
C12-F14  1.343
C12-F15  1.340
C10-C5   1.548

angle        value (degrees)
N1-C2-C3     109.8
C2-C3-N4     109.2
C3-N4-C5     114.1
N4-C5-C6     108.3
N4-C5-C10    110.2
C6-C5-C10    111.0
C5-C6-S7     113.7
C6-S7-C8     96.3
S7-C8-C9     111.6
C8-C9-C10    113.7
C9-C10-N11   109.5
C9-C10-C12   105.7
C9-C10-C5    111.6
N11-C10-C12  110.8

**NCCN[C@@H]1CSCC[C@]1(N)C(F)(F)F**

bond     length (Å)
N1-C2    1.465
C2-C3    1.516
C3-N4    1.458
N4-C5    1.459
C5-C6    1.530
C6-S7    1.805
S7-C8    1.806
C8-C9    1.521
C9-C10   1.536
C10-N11  1.453
C10-C12  1.539
C12-F13  1.342
C12-F14  1.340
C12-F15  1.343
C10-C5   1.545

angle        value (degrees)
N1-C2-C3     110.0
C2-C3-N4     109.6
C3-N4-C5     114.2
N4-C5-C6     113.4
N4-C5-C10    110.6
C6-C5-C10    114.7
C5-C6-S7     113.2
C6-S7-C8     98.8
S7-C8-C9     112.1
C8-C9-C10    116.4
C9-C10-N11   107.5
C9-C10-C12   109.8
C9-C10-C5    110.4
N11-C10-C12  109.2

**NCCNCc1ncnc(NC(=O)CN)n1**

bond     length (Å)
N1-C2    1.459
C2-C3    1.523
C3-N4    1.457
N4-C5    1.442
C5-C6    1.512
C6:N7    1.335
N7:C8    1.334
C8:N9    1.322
N9:C10   1.343
C10-N11  1.369
N11-C12  1.397
C12=O13  1.210
C12-C14  1.520
C14-N15  1.445
C10:N16  1.330
N16:C6   1.335

angle        value (degrees)
N1-C2-C3     110.2
C2-C3-N4     116.8
C3-N4-C5     115.7
N4-C5-C6     117.9
C5-C6-N7     118.1
C5-C6-N16    116.8
N7-C6-N16    125.0
C6-N7-C8     114.3
N7-C8-N9     126.5
C8-N9-C10    113.8
N9-C10-N11   114.1
N9-C10-N16   125.5
N11-C10-N16  120.4
C10-N11-C12  132.5

**NCCNc1ccccc1NC(=O)n1cc2ccccc2n1**

bond     length (Å)
N1-C2    1.455
C2-C3    1.530
C3-N4    1.454
N4-C5    1.385
C5:C6    1.403
C6:C7    1.387
C7:C8    1.389
C8:C9    1.387
C9:C10   1.390
C10-N11  1.423
N11-C12  1.339
C12=O13  1.216
C12-N14  1.427
N14:C15  1.354
C15:C16  1.386
C16:C17  1.419
C17:C18  1.366
C18:C19  1.430
C19:C20  1.366
C20:C21  1.418
C21:N22  1.339
C10:C5   1.409
N22:N14  1.352
C21:C16  1.429

angle        value (degrees)
N1-C2-C3     115.0
C2-C3-N4     114.0
C3-N4-C5     120.4
N4-C5-C6     122.3
N4-C5-C10    120.7
C6-C5-C10    116.9
C5-C6-C7     121.7
C6-C7-C8     120.7
C7-C8-C9     118.6
C8-C9-C10    121.1
C9-C10-N11   116.8
C9-C10-C5    121.0
N11-C10-C5   122.0
C10-N11-C12  125.8

**NCCNc1nnc(NO)[nH]1**

bond    length (Å)
N1-C2   1.465
C2-C3   1.515
C3-N4   1.455
N4-C5   1.373
C5:N6   1.305
N6:N7   1.401
N7:C8   1.295
C8-N9   1.395
N9-O10  1.440
C8:N11  1.366
N11:C5  1.370

angle      value (degrees)
N1-C2-C3   109.3
C2-C3-N4   108.3
C3-N4-C5   115.9
N4-C5-N6   126.6
N4-C5-N11  122.3
N6-C5-N11  111.0
C5-N6-N7   106.8
N6-N7-C8   106.8
N7-C8-N9   125.3
N7-C8-N11  111.7
N9-C8-N11  122.7
C8-N9-O10  108.6
C8-N11-C5  103.7